Effects of one substituent, calculated (gas phase, 298.15 K, ±1.8 kJ/mol)

Bond dissociation enthalpy

substituent	molecule	product	bond dissociation enthalpy (kJ/mol)
trifluoromethyl	CC(=O)Nc1cccc(CCC(F)(F)F)c1	CC(=O)Nc1c[c]cc(CCC(F)(F)F)c1 + [H]	472
methyl	CCCc1cccc(NC(C)=O)c1	CCCc1c[c]cc(NC(C)=O)c1 + [H]	471
dimethylamino	CC(=O)Nc1cccc(CCN(C)C)c1	CC(=O)Nc1c[c]cc(CCN(C)C)c1 + [H]	471
ethyl	CCCCc1cccc(NC(C)=O)c1	CCCCc1c[c]cc(NC(C)=O)c1 + [H]	471
bromo	CC(=O)Nc1cccc(CCBr)c1	CC(=O)Nc1c[c]cc(CCBr)c1 + [H]	472
methylthio	CSCCc1cccc(NC(C)=O)c1	CSCCc1c[c]cc(NC(C)=O)c1 + [H]	471
ethynyl	C#CCCc1cccc(NC(C)=O)c1	C#CCCc1c[c]cc(NC(C)=O)c1 + [H]	472
methoxy	COCCc1cccc(NC(C)=O)c1	COCCc1c[c]cc(NC(C)=O)c1 + [H]	471
formyl	CC(=O)Nc1cccc(CCC=O)c1	CC(=O)Nc1c[c]cc(CCC=O)c1 + [H]	471
hydroxy	CC(=O)Nc1cccc(CCO)c1	CC(=O)Nc1c[c]cc(CCO)c1 + [H]	471
fluoro	CC(=O)Nc1cccc(CCF)c1	CC(=O)Nc1c[c]cc(CCF)c1 + [H]	472
amino	CC(=O)Nc1cccc(CCN)c1	CC(=O)Nc1c[c]cc(CCN)c1 + [H]	470
methoxycarbonyl	COC(=O)CCc1cccc(NC(C)=O)c1	COC(=O)CCc1c[c]cc(NC(C)=O)c1 + [H]	471
nitro	CC(=O)Nc1cccc(CC[N+](=O)[O-])c1	CC(=O)Nc1c[c]cc(CC[N+](=O)[O-])c1 + [H]	472
vinyl	C=CCCc1cccc(NC(C)=O)c1	C=CCCc1c[c]cc(NC(C)=O)c1 + [H]	471
phenyl	CC(=O)Nc1cccc(CCc2ccccc2)c1	CC(=O)Nc1c[c]cc(CCc2ccccc2)c1 + [H]	470
isopropyl	CC(=O)Nc1cccc(CCC(C)C)c1	CC(=O)Nc1c[c]cc(CCC(C)C)c1 + [H]	471
mercapto	CC(=O)Nc1cccc(CCS)c1	CC(=O)Nc1c[c]cc(CCS)c1 + [H]	471
tert-butyl	CC(=O)Nc1cccc(CCC(C)(C)C)c1	CC(=O)Nc1c[c]cc(CCC(C)(C)C)c1 + [H]	471
chloro	CC(=O)Nc1cccc(CCCl)c1	CC(=O)Nc1c[c]cc(CCCl)c1 + [H]	472
aminomethyl	CC(=O)Nc1cccc(CCCN)c1	CC(=O)Nc1c[c]cc(CCCN)c1 + [H]	471
acetamido	CC(=O)NCCc1cccc(NC(C)=O)c1	CC(=O)NCCc1c[c]cc(NC(C)=O)c1 + [H]	472
acetyl	CC(=O)CCc1cccc(NC(C)=O)c1	CC(=O)CCc1c[c]cc(NC(C)=O)c1 + [H]	470
carboxy	CC(=O)Nc1cccc(CCC(=O)O)c1	CC(=O)Nc1c[c]cc(CCC(=O)O)c1 + [H]	470
H	CCc1cccc(NC(C)=O)c1	CCc1c[c]cc(NC(C)=O)c1 + [H]	471
methylsulfonyl	CC(=O)Nc1cccc(CCS(C)(=O)=O)c1	CC(=O)Nc1c[c]cc(CCS(C)(=O)=O)c1 + [H]	471
acetoxy	CC(=O)Nc1cccc(CCOC(C)=O)c1	CC(=O)Nc1c[c]cc(CCOC(C)=O)c1 + [H]	472
carbamoyl	CC(=O)Nc1cccc(CCC(N)=O)c1	CC(=O)Nc1c[c]cc(CCC(N)=O)c1 + [H]	472
cyclopropyl	CC(=O)Nc1cccc(CCC2CC2)c1	CC(=O)Nc1c[c]cc(CCC2CC2)c1 + [H]	471
hydroxymethyl	CC(=O)Nc1cccc(CCCO)c1	CC(=O)Nc1c[c]cc(CCCO)c1 + [H]	471
cyano	CC(=O)Nc1cccc(CCC#N)c1	CC(=O)Nc1c[c]cc(CCC#N)c1 + [H]	471

substituent	molecule	product	bond dissociation enthalpy (kJ/mol)
bromo	O=C(CCl)CBr	O=[C]CBr + [CH2]Cl	330
carboxy	O=C(O)CC(=O)CCl	O=[C]CC(=O)O + [CH2]Cl	342
chloro	O=C(CCl)CCl	O=[C]CCl + [CH2]Cl	332
cyclopropyl	O=C(CCl)CC1CC1	O=[C]CC1CC1 + [CH2]Cl	333
tert-butyl	CC(C)(C)CC(=O)CCl	CC(C)(C)C[C]=O + [CH2]Cl	328
phenyl	O=C(CCl)Cc1ccccc1	O=[C]Cc1ccccc1 + [CH2]Cl	338
dimethylamino	CN(C)CC(=O)CCl	CN(C)C[C]=O + [CH2]Cl	328
aminomethyl	NCCC(=O)CCl	NCC[C]=O + [CH2]Cl	336
cyano	N#CCC(=O)CCl	N#CC[C]=O + [CH2]Cl	340
H	CC(=O)CCl	C[C]=O + [CH2]Cl	333
formyl	O=CCC(=O)CCl	O=[C]CC=O + [CH2]Cl	339
benzyl	O=C(CCl)CCc1ccccc1	O=[C]CCc1ccccc1 + [CH2]Cl	334
hydroxy	O=C(CO)CCl	O=[C]CO + [CH2]Cl	343
methyl	CCC(=O)CCl	CC[C]=O + [CH2]Cl	334
carbamoyl	NC(=O)CC(=O)CCl	NC(=O)C[C]=O + [CH2]Cl	334
dihydroxyboryl	O=C(CCl)CB(O)O	O=[C]CB(O)O + [CH2]Cl	338
acetoxy	CC(=O)OCC(=O)CCl	CC(=O)OC[C]=O + [CH2]Cl	337
ethyl	CCCC(=O)CCl	CCC[C]=O + [CH2]Cl	333
hydroxymethyl	O=C(CCl)CCO	O=[C]CCO + [CH2]Cl	337
mercapto	O=C(CS)CCl	O=[C]CS + [CH2]Cl	335
methylthio	CSCC(=O)CCl	CSC[C]=O + [CH2]Cl	337
acetamido	CC(=O)NCC(=O)CCl	CC(=O)NC[C]=O + [CH2]Cl	341
methoxycarbonyl	COC(=O)CC(=O)CCl	COC(=O)C[C]=O + [CH2]Cl	342
acetyl	CC(=O)CC(=O)CCl	CC(=O)C[C]=O + [CH2]Cl	340
isopropyl	CC(C)CC(=O)CCl	CC(C)C[C]=O + [CH2]Cl	333
ethynyl	C#CCC(=O)CCl	C#CC[C]=O + [CH2]Cl	338
fluoro	O=C(CF)CCl	O=[C]CF + [CH2]Cl	334
methylsulfonyl	CS(=O)(=O)CC(=O)CCl	CS(=O)(=O)C[C]=O + [CH2]Cl	347
vinyl	C=CCC(=O)CCl	C=CC[C]=O + [CH2]Cl	333
amino	NCC(=O)CCl	NC[C]=O + [CH2]Cl	329
2-thienyl	O=C(CCl)Cc1cccs1	O=[C]Cc1cccs1 + [CH2]Cl	338
nitro	O=C(CCl)C[N+](=O)[O-]	O=[C]C[N+](=O)[O-] + [CH2]Cl	338
methoxy	COCC(=O)CCl	COC[C]=O + [CH2]Cl	332
trifluoromethyl	O=C(CCl)CC(F)(F)F	O=[C]CC(F)(F)F + [CH2]Cl	334

Proton affinity

substituent	molecule	product	proton affinity (kJ/mol)
cyano	N#CNC(=O)O	N#CNC(=O)[OH2+]	631
trifluoromethyl	O=C(O)NC(F)(F)F	O=C([OH2+])NC(F)(F)F	658
fluoromethyl	O=C(O)NCF	O=C([OH2+])NCF	696
fluoro	O=C(O)NF	O=C([OH2+])NF	652
dihydroxyboryl	O=C(O)NB(O)O	O=C([OH2+])NB(O)O	727
2-furyl	O=C(O)Nc1ccco1	O=C([OH2+])Nc1ccco1	723
phenoxy	O=C(O)NOc1ccccc1	O=C([OH2+])NOc1ccccc1	720
mercapto	O=C(O)NS	O=C([OH2+])NS	708
cyanomethyl	N#CCNC(=O)O	N#CCNC(=O)[OH2+]	687
methoxy	CONC(=O)O	CONC(=O)[OH2+]	715
propynyl	CC#CNC(=O)O	CC#CNC(=O)[OH2+]	712
hydroxymethyl	O=C(O)NCO	O=C([OH2+])NCO	736
bromo	O=C(O)NBr	O=C([OH2+])NBr	687
hydroxy	O=C(O)NO	O=C([OH2+])NO	697
ethynyl	C#CNC(=O)O	C#CNC(=O)[OH2+]	689
trifluoromethoxy	O=C(O)NOC(F)(F)F	O=C([OH2+])NOC(F)(F)F	665
difluoromethyl	O=C(O)NC(F)F	O=C([OH2+])NC(F)F	672
chloromethyl	O=C(O)NCCl	O=C([OH2+])NCCl	702
benzyl	O=C(O)NCc1ccccc1	O=C([OH2+])NCc1ccccc1	755
propargyl	C#CCNC(=O)O	C#CCNC(=O)[OH2+]	732
chloro	O=C(O)NCl	O=C([OH2+])NCl	676